# Bond dissociation enthalpies of CC(=NO)c1cnncn1, calculated (isolated molecules, 298.15 K, ±2 kJ/mol)

bond: radicals formed, bond dissociation enthalpy (kJ/mol)
- N-O: CC(=[N])c1cnncn1 + [OH], 270
- O-H: CC(=N[O])c1cnncn1 + [H], 353
- C-H: [CH2]C(=NO)c1cnncn1 + [H], 376
- C-C: [CH3] + ON=[C]c1cnncn1, 420
- C-C: C[C]=NO + [c]1cnncn1, 441
- C-H: CC(=NO)c1[c]nncn1 + [H], 457
- C-H: CC(=NO)c1cnn[c]n1 + [H], 460